**Calculated conformers (gas phase, atoms numbered as in the SMILES, hydrogens last, ±0.4 kJ/mol)**

**N#CC/C=C/C=C\C=C\C=O**

conformer	shape	energy above the lowest (kJ/mol)
1	C2-C3-C4-C5 0°; C4-C5-C6-C7 -180°; C6-C7-C8-C9 180°; C8-C9-C10-O11 -180°	0.0
2	C2-C3-C4-C5 -122°; C4-C5-C6-C7 -179°; C6-C7-C8-C9 -180°; C8-C9-C10-O11 -180°	5.1
3	C2-C3-C4-C5 0°; C4-C5-C6-C7 -180°; C6-C7-C8-C9 180°; C8-C9-C10-O11 0°	9.4
4	C2-C3-C4-C5 124°; C4-C5-C6-C7 -180°; C6-C7-C8-C9 -179°; C8-C9-C10-O11 1°	10.7

**N#CC/C=C/C=C/C=C\CC(=O)O**

conformer	shape	energy above the lowest (kJ/mol)
1	C2-C3-C4-C5 0°; C4-C5-C6-C7 -180°; C6-C7-C8-C9 -180°; C8-C9-C10-C11 147°; C9-C10-C11-O12 11°	0.0
2	C2-C3-C4-C5 124°; C4-C5-C6-C7 -180°; C6-C7-C8-C9 179°; C8-C9-C10-C11 81°; C9-C10-C11-O12 -103°	3.5
3	C2-C3-C4-C5 125°; C4-C5-C6-C7 -179°; C6-C7-C8-C9 -178°; C8-C9-C10-C11 -81°; C9-C10-C11-O12 101°	3.8
4	C2-C3-C4-C5 -1°; C4-C5-C6-C7 179°; C6-C7-C8-C9 -39°; C8-C9-C10-C11 102°; C9-C10-C11-O12 -105°	6.7

**N#CC/C=C/C=C\C=C/CC(=O)O**

conformer	shape	energy above the lowest (kJ/mol)
1	C2-C3-C4-C5 6°; C4-C5-C6-C7 -167°; C6-C7-C8-C9 55°; C8-C9-C10-C11 -109°; C9-C10-C11-O12 151°; hydrogen bond O13-H···N1 2.25 Å	0.0
2	C2-C3-C4-C5 -1°; C4-C5-C6-C7 180°; C6-C7-C8-C9 -180°; C8-C9-C10-C11 -173°; C9-C10-C11-O12 -3°	5.8
3	C2-C3-C4-C5 124°; C4-C5-C6-C7 -180°; C6-C7-C8-C9 180°; C8-C9-C10-C11 171°; C9-C10-C11-O12 6°	9.4
4	C2-C3-C4-C5 123°; C4-C5-C6-C7 -179°; C6-C7-C8-C9 -180°; C8-C9-C10-C11 -155°; C9-C10-C11-O12 -10°	9.5
5	C2-C3-C4-C5 122°; C4-C5-C6-C7 -180°; C6-C7-C8-C9 -177°; C8-C9-C10-C11 -99°; C9-C10-C11-O12 110°	11.1

**N#CC/C=C/C=C\C=C\CC(=O)O**

conformer	shape	energy above the lowest (kJ/mol)
1	C2-C3-C4-C5 -3°; C4-C5-C6-C7 -176°; C6-C7-C8-C9 46°; C8-C9-C10-C11 105°; C9-C10-C11-O12 -115°; hydrogen bond O13-H···N1 2.19 Å	0.0
2	C2-C3-C4-C5 123°; C4-C5-C6-C7 -179°; C6-C7-C8-C9 179°; C8-C9-C10-C11 127°; C9-C10-C11-O12 10°	2.1
3	C2-C3-C4-C5 122°; C4-C5-C6-C7 180°; C6-C7-C8-C9 180°; C8-C9-C10-C11 -128°; C9-C10-C11-O12 -12°	2.3
4	C2-C3-C4-C5 -2°; C4-C5-C6-C7 180°; C6-C7-C8-C9 177°; C8-C9-C10-C11 -4°; C9-C10-C11-O12 -98°	2.9
5	C2-C3-C4-C5 -123°; C4-C5-C6-C7 -180°; C6-C7-C8-C9 180°; C8-C9-C10-C11 114°; C9-C10-C11-O12 -122°	3.6